Conformers, calculated (isolated molecules, atoms numbered as in the SMILES, hydrogens last, ±0.1 kcal/mol):

O=S(=O)(N[C@H]1[C@H](B(O)O)O[C@H]1/C=C/c1ncco1)c1ncncn1

conformer: shape | relative energy (kcal/mol)
- 1: O1-S2-N4-C5 -132°; S2-N4-C5-C6 -174°; C5-C6-B7-O8 79°; C6-B7-O8-H28 -177°; C6-B7-O9-H29 -1°; hydrogen bond O9-H···O10 2.23 Å | 0.00
- 2: O1-S2-N4-C5 153°; S2-N4-C5-C6 107°; C5-C6-B7-O8 -113°; C6-B7-O8-H28 2°; C6-B7-O9-H29 -3°; hydrogen bond O8-H···O10 2.24 Å; hydrogen bond O9-H···N20 1.93 Å | 1.06
- 3: O1-S2-N4-C5 32°; S2-N4-C5-C6 59°; C5-C6-B7-O8 -133°; C6-B7-O8-H28 -179°; C6-B7-O9-H29 -5°; hydrogen bond O9-H···O1 1.90 Å | 2.56
- 4: O1-S2-N4-C5 44°; S2-N4-C5-C6 92°; C5-C6-B7-O8 130°; C6-B7-O8-H28 8°; C6-B7-O9-H29 179° | 4.22
- 5: O1-S2-N4-C5 37°; S2-N4-C5-C6 88°; C5-C6-B7-O8 93°; C6-B7-O8-H28 -173°; C6-B7-O9-H29 177° | 6.28

O=S(=O)(N[C@H]1[C@H]([C@H](O)c2cn[nH]c2O)NC[C@H]1F)C1CCOCC1

- 1: O1-S2-N4-C5 131°; S2-N4-C5-C6 -45°; C5-C6-C7-O8 -54°; C6-C7-O8-H29 -161°; C6-C7-C9-C10 -134°; S2 on C19 equatorial; hydrogen bond O14-H···N15 1.69 Å | 0.00
- 2: O1-S2-N4-C5 -27°; S2-N4-C5-C6 81°; C5-C6-C7-O8 -63°; C6-C7-O8-H29 -159°; C6-C7-C9-C10 -156°; S2 on C19 equatorial; hydrogen bond O14-H···N15 1.72 Å; hydrogen bond N15-H···O8 2.17 Å | 0.65
- 3: O1-S2-N4-C5 115°; S2-N4-C5-C6 75°; C5-C6-C7-O8 65°; C6-C7-O8-H29 16°; C6-C7-C9-C10 -78°; S2 on C19 equatorial; hydrogen bond O8-H···O3 1.87 Å; hydrogen bond O14-H···O8 1.89 Å | 2.54
- 4: O1-S2-N4-C5 143°; S2-N4-C5-C6 116°; C5-C6-C7-O8 -169°; C6-C7-O8-H29 -175°; C6-C7-C9-C10 82°; S2 on C19 axial; hydrogen bond O14-H···O3 1.83 Å | 2.55
- 5: O1-S2-N4-C5 137°; S2-N4-C5-C6 148°; C5-C6-C7-O8 71°; C6-C7-O8-H29 -176°; C6-C7-C9-C10 113°; S2 on C19 equatorial; hydrogen bond O14-H···N15 1.82 Å | 4.14

O=S(=O)(N[C@H]1[C@H]([C@H](O)c2cn[nH]c2O)NC[C@@H]1F)C1CCOCC1

- 1: O1-S2-N4-C5 -121°; S2-N4-C5-C6 -73°; C5-C6-C7-O8 -66°; C6-C7-O8-H29 -32°; C6-C7-C9-C10 -41°; S2 on C19 equatorial; hydrogen bond O8-H···N15 2.06 Å; hydrogen bond O14-H···O8 1.93 Å | 0.00
- 2: O1-S2-N4-C5 31°; S2-N4-C5-C6 154°; C5-C6-C7-O8 -170°; C6-C7-O8-H29 50°; C6-C7-C9-C10 -87°; S2 on C19 equatorial; hydrogen bond O8-H···N15 2.22 Å; hydrogen bond O14-H···O8 1.95 Å | 0.37
- 3: O1-S2-N4-C5 -18°; S2-N4-C5-C6 75°; C5-C6-C7-O8 -60°; C6-C7-O8-H29 -168°; C6-C7-C9-C10 -127°; S2 on C19 equatorial; hydrogen bond O14-H···N15 1.76 Å | 1.33
- 4: O1-S2-N4-C5 13°; S2-N4-C5-C6 168°; C5-C6-C7-O8 73°; C6-C7-O8-H29 -180°; C6-C7-C9-C10 119°; S2 on C19 equatorial; hydrogen bond O14-H···N15 1.82 Å | 1.50
- 5: O1-S2-N4-C5 -14°; S2-N4-C5-C6 82°; C5-C6-C7-O8 -173°; C6-C7-O8-H29 41°; C6-C7-C9-C10 -91°; S2 on C19 equatorial; hydrogen bond O8-H···N15 2.16 Å; hydrogen bond O14-H···O8 1.97 Å | 4.05

O=S(=O)(N[C@@H]1[C@H]2CCC[C@H]21)c1cc[nH]c1

- 1: O1-S2-N4-C5 59°; S2-N4-C5-C6 -79°; O1-S2-C11-C12 168° | 0.00
- 2: O1-S2-N4-C5 165°; S2-N4-C5-C6 157°; O1-S2-C11-C12 44° | 0.20
- 3: O1-S2-N4-C5 62°; S2-N4-C5-C6 -76°; O1-S2-C11-C12 -34° | 0.23
- 4: O1-S2-N4-C5 -31°; S2-N4-C5-C6 -90°; O1-S2-C11-C12 21° | 1.03

O=S(=O)(N[C@H]1[C@H]2CCCS[C@H]21)C1CCCC1

- 1: O1-S2-N4-C5 -5°; S2-N4-C5-C6 72°; O1-S2-C12-C13 58° | 0.00
- 2: O1-S2-N4-C5 1°; S2-N4-C5-C6 72°; O1-S2-C12-C13 -68° | 1.09
- 3: O1-S2-N4-C5 -1°; S2-N4-C5-C6 73°; O1-S2-C12-C13 170° | 1.15
- 4: O1-S2-N4-C5 -21°; S2-N4-C5-C6 -173°; O1-S2-C12-C13 -179° | 1.29
- 5: O1-S2-N4-C5 -46°; S2-N4-C5-C6 179°; O1-S2-C12-C13 -71° | 2.19

O=S(=O)(N[C@H]1[C@@H]2CCCS[C@@H]21)C1CCCC1

- 1: O1-S2-N4-C5 153°; S2-N4-C5-C6 84°; O1-S2-C12-C13 55° | 0.00
- 2: O1-S2-N4-C5 -33°; S2-N4-C5-C6 -165°; O1-S2-C12-C13 -60° | 0.25
- 3: O1-S2-N4-C5 -21°; S2-N4-C5-C6 -177°; O1-S2-C12-C13 52° | 0.64
- 4: O1-S2-N4-C5 -23°; S2-N4-C5-C6 -174°; O1-S2-C12-C13 -74° | 0.76
- 5: O1-S2-N4-C5 135°; S2-N4-C5-C6 94°; O1-S2-C12-C13 -178° | 1.12